Computed electron affinities of radicals (isolated molecules, 298.15 K, from a machine-learned potential, ±0.5 kcal/mol)

{"radical": "[O]C(=O)CC(=CF)C1CC1", "anion": "O=C([O-])CC(=CF)C1CC1", "electron_affinity_kcal_per_mol": 82.2}
{"radical": "O=C(O)[CH]C(=CF)C1CC1", "anion": "O=C(O)[CH-]C(=CF)C1CC1", "electron_affinity_kcal_per_mol": 44.2}
{"radical": "COc1ccc([O])c(C#N)c1", "anion": "COc1ccc([O-])c(C#N)c1", "electron_affinity_kcal_per_mol": 63.0}